Enthalpies of homolysis (calculated, gas phase, 298.15 K, machine-learned potential, ±0.5 kcal/mol)

C1CC2COCC2CN1:

bond,radicals formed,enthalpy of homolysis (kcal/mol)
C-H,[CH]1CNCC2COCC12 + [H],99.7
C-H,C1CC2COC[C]2CN1 + [H],98.1
C-H,C1C[C]2COCC2CN1 + [H],96.6
N-H,C1CC2COCC2C[N]1 + [H],95.5
C-H,[CH]1OCC2CCNCC12 + [H],94.4
C-H,[CH]1OCC2CNCCC12 + [H],93.3
C-H,[CH]1CC2COCC2CN1 + [H],93.2
C-H,[CH]1NCCC2COCC12 + [H],91.2

CC#CCC(=O)SCC(F)F:

bond,radicals formed,enthalpy of homolysis (kcal/mol)
C-C,[CH3] + [C]#CCC(=O)SCC(F)F,126.9
C-F,CC#CCC(=O)SC[CH]F + [F],119.4
C-C,[C]#CC + [CH2]C(=O)SCC(F)F,117.0
C-H,CC#CCC(=O)SC[C](F)F + [H],100.2
C-H,CC#CCC(=O)S[CH]C(F)F + [H],95.6
C-H,[CH2]C#CCC(=O)SCC(F)F + [H],90.0
C-C,[CH2]SC(=O)CC#CC + F[CH]F,87.5
C-H,CC#C[CH]C(=O)SCC(F)F + [H],81.8
C-S,CC#CCC(=O)[S] + [CH2]C(F)F,76.2
C-S,CC#CC[C]=O + FC(F)C[S],75.7
C-C,[CH2]C#CC + O=[C]SCC(F)F,70.4

CC(=O)Nc1cc(N(C)C)on1:

bond,radicals formed,enthalpy of homolysis (kcal/mol)
C-H,CC(=O)Nc1[c]c(N(C)C)on1 + [H],122.1
C-N,CC([NH])=O + CN(C)c1c[c]no1,115.3
C-N,CC(=O)Nc1c[c]on1 + C[N]C,106.2
N-H,CC(=O)[N]c1cc(N(C)C)on1 + [H],101.3
C-H,[CH2]C(=O)Nc1cc(N(C)C)on1 + [H],98.0
C-H,[CH2]N(C)c1cc(NC(C)=O)no1 + [H],93.0
C-C,[CH3] + CN(C)c1cc(N[C]=O)no1,89.1
C-N,C[C]=O + CN(C)c1cc([NH])no1,86.5
C-N,C[N]c1cc(NC(C)=O)no1 + [CH3],69.0